**Electron affinities of radicals, calculated (isolated molecules, 298.15 K, machine-learned potential, ±3 kJ/mol)**

radical: anion, electron affinity (kJ/mol)
- COc1ccc(C(=C=O)C[CH]C#N)cc1: COc1ccc(C(=C=O)C[CH-]C#N)cc1, 175
- COc1ccc(CC(=C=O)C([O])=O)cc1: COc1ccc(CC(=C=O)C(=O)[O-])cc1, 372